A distorted molecule, calculated positions (Å), displacements from the relaxed shape (Å), forces (meV/Å, ±9) and work on the way back, half of force times distance (meV). Atoms in the order of the SMILES, hydrogens last

COC(=O)[C@H]1NC(=O)[C@@H]1Oc1ccccc1

atom x y z dx dy dz Fx Fy Fz work
C1 3.196 1.468 2.441 -0.143 -0.133 0.060 3846 1619 -1919 440
O2 2.565 1.473 1.143 -0.092 0.136 -0.004 1026 -4087 413 326
C3 2.798 0.144 0.654 -0.106 0.009 0.031 -4353 5537 -3463 -202
O4 3.521 -0.664 0.963 -0.130 0.018 -0.131 5566 -4340 4476 694
C5 2.065 -0.167 -0.566 -0.034 -0.104 0.071 -1114 9053 -2137 528
N6 2.341 -1.223 -1.285 0.032 0.118 0.008 1177 -10760 -3593 630
C7 1.005 -1.922 -1.190 -0.020 -0.129 -0.034 664 3348 1424 247
O8 0.434 -2.904 -1.567 -0.036 -0.093 -0.100 1302 758 123 65
C9 0.623 -0.386 -0.420 0.000 0.098 -0.005 -1861 -3804 2248 192
O10 -0.236 0.303 -1.185 0.042 -0.091 -0.169 -2451 2505 99 174
C11 -1.605 0.252 -0.738 0.006 0.067 0.005 1624 -9022 -1720 302
C12 -2.159 -1.232 -0.717 -0.030 -0.169 -0.296 -8644 14568 1620 1341
C13 -3.619 -1.272 -0.164 -0.124 -0.096 0.005 9208 5696 -4138 855
C14 -4.392 -0.253 -0.117 -0.063 -0.183 0.134 1824 8626 -2303 1001
C15 -3.774 1.300 -0.570 0.019 0.130 0.022 6702 -13437 3543 771
C16 -2.421 1.294 -0.854 0.013 -0.009 -0.018 -1747 4200 613 36
H17 3.118 2.469 2.658 0.079 -0.132 -0.013 -1053 2170 1592 195
H18 2.816 0.781 3.149 -0.228 -0.094 0.016 -251 -648 439 -63
H19 4.404 1.530 2.338 -0.010 -0.017 0.105 -2630 -1359 118 -31
H20 2.145 0.798 -1.351 -0.036 -0.008 -0.064 -31 -1527 2295 67
H21 3.190 -1.916 -1.360 0.028 -0.076 0.126 -1710 2611 479 93
H22 0.305 -0.423 0.695 -0.063 0.245 0.063 267 -159 -1704 82
H23 -1.652 -1.957 -0.576 -0.157 -0.019 -0.169 6768 -9126 1196 546
H24 -3.901 -2.103 0.051 0.002 0.043 -0.028 -3519 -9881 2391 249
H25 -5.403 -0.245 -0.095 -0.016 -0.074 -0.036 -2896 -218 822 -16
H26 -4.416 1.881 -0.801 0.017 -0.156 -0.138 -7619 7915 -2475 511
H27 -1.939 2.267 -0.994 0.058 0.011 0.100 -97 -238 -436 26

Sum of the work: 9058 meV. Energy above the relaxed shape: 9536 meV